Geometry, calculated (gas phase, Å, at the energy minimum):

25
C8H10O7
O 1.4149 -0.9131 0.8374
H 2.1534 -2.5922 -2.3579
O -0.6753 2.4922 0.1322
C -2.2027 0.6395 0.6228
C -2.0216 2.0424 0.0889
H 2.0273 1.5730 0.3680
O -0.1985 0.7875 -1.2387
H -1.4824 -1.8409 -0.0241
H -0.7930 -2.9587 1.1597
C 2.1230 -1.9989 -1.4522
H -2.5836 2.7320 0.7133
O -1.2215 -1.3054 3.0695
C 0.6179 -1.6239 0.2808
C 0.1763 1.7324 -0.5887
H -2.4115 2.0539 -0.9255
C -1.1317 -1.0156 1.9237
O 0.8445 -2.2677 -0.8624
O -1.2585 0.3301 1.5401
C 1.5926 2.1755 -0.4299
H 2.1361 1.9758 -1.3480
C -0.7703 -1.9352 0.7922
H 1.6523 3.2248 -0.1617
H 2.9205 -2.2871 -0.7729
H 2.2016 -0.9400 -1.6829
O -3.1097 -0.0803 0.3164
SMILES: COC(=O)CC(=O)OC(=O)COC(C)=O